# Conformers, computed (isolated molecules, atoms numbered as in the SMILES, hydrogens last, ±0.004 eV)

## CC(=O)[C@H]1COC(=O)[C@H]1Cc1ccccc1

conformer	shape	ΔE (eV)
1	C1-C2-C4-C5 159°; C7-C9-C10-C11 -166°; C9-C10-C11-C12 62°	0.000
2	C1-C2-C4-C5 27°; C7-C9-C10-C11 65°; C9-C10-C11-C12 -76°	0.022
3	C1-C2-C4-C5 100°; C7-C9-C10-C11 171°; C9-C10-C11-C12 67°	0.028
4	C1-C2-C4-C5 -49°; C7-C9-C10-C11 -164°; C9-C10-C11-C12 81°	0.058
5	C1-C2-C4-C5 177°; C7-C9-C10-C11 55°; C9-C10-C11-C12 -77°	0.065

## CC(=O)[C@H]1COC(=O)[C@@H]1Cc1ccccc1

conformer	shape	ΔE (eV)
1	C1-C2-C4-C5 120°; C7-C9-C10-C11 -171°; C9-C10-C11-C12 -59°	0.000
2	C1-C2-C4-C5 64°; C7-C9-C10-C11 -73°; C9-C10-C11-C12 -99°	0.034
3	C1-C2-C4-C5 147°; C7-C9-C10-C11 -71°; C9-C10-C11-C12 -104°	0.058
4	C1-C2-C4-C5 -85°; C7-C9-C10-C11 172°; C9-C10-C11-C12 -87°	0.062
5	C1-C2-C4-C5 -55°; C7-C9-C10-C11 -64°; C9-C10-C11-C12 -97°	0.092

## CC(C)N[C@]1(C(F)F)C[C@H](C(=O)O)S[C@]1(S)C(=O)O

conformer	shape	ΔE (eV)
1	C1-C2-N4-C5 113°; C2-N4-C5-C6 80°; N4-C5-C6-F7 179°; C9-C10-C11-O12 -6°; C10-C11-O13-H32 178°	0.000
2	C1-C2-N4-C5 169°; C2-N4-C5-C6 86°; N4-C5-C6-F7 21°; C9-C10-C11-O12 114°; C10-C11-O13-H32 -3°; hydrogen bond O13-H···O18 1.85 Å	0.002
3	C1-C2-N4-C5 113°; C2-N4-C5-C6 81°; N4-C5-C6-F7 -63°; C9-C10-C11-O12 114°; C10-C11-O13-H32 -3°; hydrogen bond O13-H···O18 1.85 Å	0.040
4	C1-C2-N4-C5 -112°; C2-N4-C5-C6 66°; N4-C5-C6-F7 -80°; C9-C10-C11-O12 -56°; C10-C11-O13-H32 180°; hydrogen bond O19-H···O12 1.90 Å	0.090
5	C1-C2-N4-C5 -129°; C2-N4-C5-C6 -57°; N4-C5-C6-F7 -61°; C9-C10-C11-O12 -11°; C10-C11-O13-H32 178°; hydrogen bond N4-H···O18 2.13 Å	0.126

## CC(C)N[C@]1(C(F)F)C[C@H](C(=O)O)S[C@@]1(S)C(=O)O

conformer	shape	ΔE (eV)
1	C1-C2-N4-C5 106°; C2-N4-C5-C6 86°; N4-C5-C6-F7 -61°; C9-C10-C11-O12 -10°; C10-C11-O13-H32 177°	0.000
2	C1-C2-N4-C5 68°; C2-N4-C5-C6 28°; N4-C5-C6-F7 66°; C9-C10-C11-O12 38°; C10-C11-O13-H32 -175°	0.038
3	C1-C2-N4-C5 -104°; C2-N4-C5-C6 66°; N4-C5-C6-F7 165°; C9-C10-C11-O12 -3°; C10-C11-O13-H32 179°	0.061
4	C1-C2-N4-C5 85°; C2-N4-C5-C6 -35°; N4-C5-C6-F7 66°; C9-C10-C11-O12 -5°; C10-C11-O13-H32 178°; hydrogen bond N4-H···O12 2.17 Å	0.080
5	C1-C2-N4-C5 121°; C2-N4-C5-C6 156°; N4-C5-C6-F7 -65°; C9-C10-C11-O12 -121°; C10-C11-O13-H32 180°	0.132

## CC(C)N[C@]1(C(F)F)C[C@@H](C(=O)O)S[C@]1(S)C(=O)O

conformer	shape	ΔE (eV)
1	C1-C2-N4-C5 -129°; C2-N4-C5-C6 70°; N4-C5-C6-F7 36°; C9-C10-C11-O12 99°; C10-C11-O13-H32 177°	0.000
2	C1-C2-N4-C5 175°; C2-N4-C5-C6 81°; N4-C5-C6-F7 38°; C9-C10-C11-O12 -6°; C10-C11-O13-H32 -180°; hydrogen bond O19-H···N4 1.61 Å	0.013
3	C1-C2-N4-C5 71°; C2-N4-C5-C6 52°; N4-C5-C6-F7 -88°; C9-C10-C11-O12 110°; C10-C11-O13-H32 178°; hydrogen bond N4-H···O18 2.07 Å	0.035
4	C1-C2-N4-C5 163°; C2-N4-C5-C6 126°; N4-C5-C6-F7 -78°; C9-C10-C11-O12 -135°; C10-C11-O13-H32 179°	0.051
5	C1-C2-N4-C5 111°; C2-N4-C5-C6 84°; N4-C5-C6-F7 -176°; C9-C10-C11-O12 151°; C10-C11-O13-H32 -177°	0.057

## CC(C)N[C@]1(C(F)F)C[C@@H](C(=O)O)S[C@@]1(S)C(=O)O

conformer	shape	ΔE (eV)
1	C1-C2-N4-C5 118°; C2-N4-C5-C6 76°; N4-C5-C6-F7 58°; C9-C10-C11-O12 13°; C10-C11-O13-H32 -177°	0.000
2	C1-C2-N4-C5 136°; C2-N4-C5-C6 61°; N4-C5-C6-F7 -67°; C9-C10-C11-O12 -115°; C10-C11-O13-H32 -178°	0.036
3	C1-C2-N4-C5 129°; C2-N4-C5-C6 55°; N4-C5-C6-F7 65°; C9-C10-C11-O12 6°; C10-C11-O13-H32 -178°	0.095
4	C1-C2-N4-C5 119°; C2-N4-C5-C6 70°; N4-C5-C6-F7 -173°; C9-C10-C11-O12 -154°; C10-C11-O13-H32 177°	0.148
5	C1-C2-N4-C5 68°; C2-N4-C5-C6 33°; N4-C5-C6-F7 64°; C9-C10-C11-O12 -4°; C10-C11-O13-H32 -179°	0.163